Relaxed molecules, calculated positions (nm). Atoms in no particular order

18
C5H8N2O3
H -0.0819 0.2550 0.1869
H 0.3434 -0.0298 -0.1744
H -0.1088 0.1981 0.0236
O 0.1053 -0.1178 -0.2156
H -0.2309 -0.0440 -0.1340
H 0.3222 -0.0599 0.0001
O 0.0632 -0.0482 -0.0059
H 0.2741 0.0948 -0.0676
C -0.1712 -0.0421 0.0660
C 0.1433 -0.0656 -0.1145
C 0.2804 -0.0118 -0.0880
N -0.1616 0.0003 -0.0751
C -0.0672 -0.0954 -0.0234
C -0.1383 0.0606 0.1707
H -0.2494 -0.1104 0.0963
O -0.1385 0.0303 0.2885
H -0.0720 -0.1978 -0.0571
N -0.1118 0.1839 0.1229

Bonds of each atom but hydrogen, with their lengths:
O4: C10 0.1200
O7: C10 0.1361, C13 0.1398
C9: N12 0.1476, C13 0.1471, C14 0.1503, H15 0.1082
C10: O4 0.1200, O7 0.1361, C11 0.1496
C11: H2 0.1084, H6 0.1087, H8 0.1087, C10 0.1496
N12: H5 0.1012, C9 0.1476, C13 0.1440
C13: O7 0.1398, C9 0.1471, N12 0.1440, H17 0.1079
C14: C9 0.1503, O16 0.1216, N18 0.1349
O16: C14 0.1216
N18: H1 0.1002, H3 0.1004, C14 0.1349

Double bonds: O4=C10, C14=O16

SMILES: CC(=O)O[C@@H]1N[C@@H]1C(N)=O

Atoms in the order of the SMILES: C11, C10, O4, O7, C13, N12, C9, C14, N18, O16

---

11
C4H2O5
C -0.0149 -0.0232 -0.0740
O -0.0522 -0.1018 -0.1574
C -0.0968 0.1003 -0.0381
C 0.1078 -0.0686 0.1474
O 0.2241 -0.0258 -0.0573
O -0.0541 0.1812 0.0395
O 0.0014 -0.1016 0.1933
O -0.2135 0.1083 -0.1004
H -0.2214 0.0307 -0.1580
H 0.2011 -0.0631 0.2052
C 0.1187 -0.0362 -0.0002

Bonds of each atom but hydrogen, with their lengths:
C1: O2 0.1205, C3 0.1525, C11 0.1532
O2: C1 0.1205
C3: C1 0.1525, O6 0.1200, O8 0.1325
C4: O7 0.1205, H10 0.1099, C11 0.1515
O5: C11 0.1203
O6: C3 0.1200
O7: C4 0.1205
O8: C3 0.1325, H9 0.0970
C11: C1 0.1532, C4 0.1515, O5 0.1203

Double bonds: C1=O2, C3=O6, C4=O7, O5=C11

SMILES: O=CC(=O)C(=O)C(=O)O

Atoms in the order of the SMILES: O7, C4, C11, O5, C1, O2, C3, O6, O8

---

12
C4H4N2O2
H -0.0739 -0.1624 -0.0239
C -0.1357 -0.0752 -0.0043
N -0.1537 0.0676 -0.2228
O 0.0505 0.0457 0.1038
O -0.1415 0.0315 0.2100
H 0.2693 0.1199 0.0574
C -0.0789 0.0042 0.1122
C -0.1444 0.0042 -0.1267
H 0.2936 0.0214 -0.1017
N 0.1171 -0.0012 -0.0122
H -0.2353 -0.1063 0.0258
C 0.2329 0.0505 -0.0175

Bonds of each atom but hydrogen, with their lengths:
C2: H1 0.1087, C7 0.1520, C8 0.1462, H11 0.1086
N3: C8 0.1155
O4: C7 0.1362, N10 0.1417
O5: C7 0.1193
C7: C2 0.1520, O4 0.1362, O5 0.1193
C8: C2 0.1462, N3 0.1155
N10: O4 0.1417, C12 0.1269
C12: H6 0.1084, H9 0.1078, N10 0.1269

Double bonds: O5=C7, N10=C12
Triple bond: N3#C8

SMILES: C=NOC(=O)CC#N

Atoms in the order of the SMILES: C12, N10, O4, C7, O5, C2, C8, N3

---

17
C5H8O4
O -0.0017 -0.1488 0.3042
O -0.0974 0.1260 0.0046
H -0.0173 0.1917 -0.2355
H 0.1154 0.1033 -0.3279
O 0.0130 -0.2093 0.0478
H -0.1365 -0.0113 0.2300
H 0.0244 -0.2249 0.2507
C -0.0237 -0.0962 0.0717
H 0.0992 -0.0888 -0.1649
H 0.0314 0.0390 0.2253
C -0.0614 -0.0016 -0.0416
C 0.0519 0.0056 -0.1416
C -0.0347 -0.0476 0.2137
H -0.0158 0.1777 0.0064
C 0.0603 0.1163 -0.2359
O 0.1419 0.1142 -0.1170
H -0.1488 -0.0459 -0.0900

Bonds of each atom but hydrogen, with their lengths:
O1: H7 0.0966, C13 0.1397
O2: C11 0.1404, H14 0.0966
O5: C8 0.1213
C8: O5 0.1213, C11 0.1523, C13 0.1505
C11: O2 0.1404, C8 0.1523, C12 0.1513, H17 0.1093
C12: H9 0.1081, C11 0.1513, C15 0.1457, O16 0.1432
C13: O1 0.1397, H6 0.1093, C8 0.1505, H10 0.1096
C15: H3 0.1082, H4 0.1080, C12 0.1457, O16 0.1442
O16: C12 0.1432, C15 0.1442

Double bond: O5=C8

SMILES: O=C(CO)[C@@H](O)[C@H]1CO1

Atoms in the order of the SMILES: O5, C8, C13, O1, C11, O2, C12, C15, O16